Computed enthalpies of isomers of C9H16 (isolated molecules, 298.15 K, ±0.8 kJ/mol)

isomer: relative enthalpy (kJ/mol)
- C=CC/C=C\C(C)(C)C: 17
- C=CC/C=C/C(C)(C)C: 0